## Geometry (computed, gas phase, Å, at the energy minimum)

28
C12H14N2
C 2.16 -3.34 0.57
C -0.71 0.57 0.32
C -1.61 4.01 -2.14
H 2.77 -0.66 -1.31
C 2.46 -1.70 -1.22
H -1.54 -1.37 2.95
H -0.56 1.92 -1.38
N -1.00 4.08 -3.12
C 0.11 -1.73 1.65
C 0.39 -0.15 -0.13
C -1.09 1.77 -0.44
H -3.42 3.89 -1.14
C -1.00 -1.02 2.09
H 1.72 -1.91 -2.00
H 0.91 0.21 -1.01
H -2.54 2.59 0.85
C -2.36 3.90 -0.89
N 1.98 -1.98 0.11
C 0.84 -1.30 0.54
H 1.32 -3.99 0.30
C -1.42 0.13 1.44
H 3.07 -3.74 0.14
H -2.18 4.81 -0.31
H 3.34 -2.31 -1.41
H 0.39 -2.63 2.19
H -2.29 0.66 1.79
C -2.00 2.68 -0.08
H 2.27 -3.37 1.66

Structure: CN(C)c1cccc(/C=C/CC#N)c1

28
C12H14N2
C -1.20 -0.01 0.14
H 4.20 -1.11 0.08
H -0.05 2.40 -0.50
C -0.94 2.41 0.11
H 1.86 -0.34 -1.74
C 2.86 -0.11 -1.36
H -2.05 -3.26 0.61
H -3.74 0.72 -0.57
N 2.90 2.46 -0.84
H 2.59 -2.18 1.43
C -3.18 1.39 0.08
H -3.48 1.20 1.12
C -1.99 -1.16 0.27
C 3.16 -0.95 -0.14
H 0.83 0.72 0.26
H -3.46 2.41 -0.18
H -3.07 -1.10 0.19
C 2.24 -1.53 0.64
C 0.19 -0.15 0.29
H 3.58 -0.33 -2.14
H -0.64 2.50 1.16
C -1.41 -2.40 0.51
C 0.77 -1.40 0.51
C -0.03 -2.53 0.64
N -1.76 1.23 -0.13
C 2.90 1.33 -1.08
H 0.41 -3.50 0.83
H -1.52 3.29 -0.16

Structure: CN(C)c1cccc(/C=C\CC#N)c1

31
C12H17NO
H -0.07 3.67 0.72
C -2.52 0.55 0.96
H -1.54 -1.91 -1.17
H 3.12 -1.38 -2.50
H -2.22 3.84 2.99
H 0.84 2.76 1.93
C 1.13 -1.84 -1.88
C -0.10 3.26 1.74
N -1.22 2.36 1.94
H -3.06 3.33 1.51
H 0.30 -2.53 -2.02
H 1.82 -0.09 -1.00
H 2.64 -2.68 -0.05
C 0.97 -0.75 -1.12
C -2.58 -0.58 0.15
O 3.41 -3.08 -0.46
H -3.41 0.87 1.47
H -3.05 2.30 2.95
C -1.47 -1.03 -0.54
C -2.45 2.99 2.36
H -0.19 4.09 2.44
C 3.07 -3.40 -1.80
C -0.20 0.79 0.39
H 0.75 1.31 0.46
C 2.43 -2.22 -2.52
H 2.39 -4.26 -1.82
C -0.26 -0.34 -0.42
C -1.31 1.26 1.10
H -3.52 -1.10 0.06
H 4.00 -3.69 -2.29
H 2.27 -2.50 -3.57

Structure: CN(C)c1cccc(/C=C/CCO)c1